Geometry and vibrations, computed (isolated molecules, Å, at the energy minimum):

CN(/C=C\C=O)CB(O)O, C5H10BNO3

Vibrational wavenumbers, cm⁻¹: 38, 76, 107, 147, 176, 188, 214, 263, 307, 343, 426, 447, 463, 557, 594, 670, 756, 791, 808, 868, 906, 921, 977, 980, 1034, 1048, 1118, 1157, 1160, 1173, 1248, 1298, 1327, 1406, 1430, 1452, 1455, 1474, 1482, 1492, 1518, 1543, 1624, 1704, 2967, 3038, 3046, 3109, 3148, 3158, 3158, 3186, 3488, 3841
Zero-point energy: 101.9 kcal/mol
Entropy at 298.15 K (vibrations below 60 cm^-1 counted as 60): 425.0 J/(mol K)
Rotational constants (GHz): 1.699, 1.130, 0.731

20
CN(/C=C\C=O)CB(O)O C5H10BNO3
C 1.47 -1.68 0.06
N 0.29 -0.85 0.21
C -0.90 -1.29 -0.20
C -2.16 -0.72 -0.24
C -2.62 0.63 -0.20
O -1.97 1.68 -0.19
C 0.51 0.42 0.92
B 1.23 1.48 -0.03
O 0.54 2.31 -0.84
O 2.60 1.49 -0.04
H 2.25 -1.13 -0.47
H 1.85 -1.95 1.04
H 1.22 -2.58 -0.50
H -0.85 -2.33 -0.53
H -2.94 -1.44 -0.47
H -3.71 0.70 -0.22
H -0.45 0.78 1.28
H 1.14 0.18 1.78
H -0.42 2.18 -0.71
H 2.93 2.14 -0.66

CN(/C=C/C=O)CN, C5H10N2O

Vibrational wavenumbers, cm⁻¹: 55, 112, 144, 151, 188, 220, 301, 340, 386, 415, 469, 558, 629, 805, 824, 894, 912, 974, 1022, 1090, 1113, 1145, 1168, 1210, 1224, 1321, 1348, 1384, 1407, 1433, 1442, 1467, 1495, 1497, 1526, 1670, 1680, 1733, 2885, 3012, 3070, 3094, 3124, 3135, 3148, 3211, 3515, 3606
Zero-point energy: 96.6 kcal/mol
Entropy at 298.15 K (vibrations below 60 cm^-1 counted as 60): 393.0 J/(mol K)
Rotational constants (GHz): 4.931, 0.868, 0.796

18
CN(/C=C/C=O)CN C5H10N2O
C 0.60 0.42 1.55
N -0.29 0.52 0.42
C 0.19 0.24 -0.82
C 1.48 -0.03 -1.16
C 1.79 -0.24 -2.56
O 2.90 -0.48 -3.00
C -1.71 0.38 0.67
N -2.18 -0.93 1.08
H 0.09 0.79 2.43
H 1.49 1.04 1.38
H 0.93 -0.61 1.73
H -0.56 0.26 -1.60
H 2.28 -0.10 -0.44
H 0.92 -0.16 -3.24
H -2.23 0.65 -0.25
H -1.99 1.09 1.44
H -1.79 -1.20 1.97
H -1.92 -1.64 0.41

CN(/C=C/C=O)CP(C)C, C7H14NOP

Vibrational wavenumbers, cm⁻¹: 36, 44, 92, 127, 136, 164, 180, 197, 210, 212, 236, 282, 311, 338, 400, 435, 540, 630, 674, 710, 735, 810, 815, 838, 876, 906, 950, 967, 972, 1021, 1107, 1145, 1172, 1208, 1227, 1293, 1318, 1323, 1335, 1355, 1429, 1440, 1462, 1467, 1470, 1473, 1477, 1482, 1493, 1522, 1677, 1729, 2877, 3018, 3021, 3024, 3026, 3079, 3095, 3110, 3113, 3127, 3129, 3145, 3154, 3212
Zero-point energy: 126.6 kcal/mol
Entropy at 298.15 K (vibrations below 60 cm^-1 counted as 60): 472.1 J/(mol K)
Rotational constants (GHz): 2.275, 0.486, 0.436

24
CN(/C=C/C=O)CP(C)C C7H14NOP
C 1.82 -0.38 1.36
N 1.13 0.10 0.18
C 0.70 1.38 0.14
C 0.88 2.34 1.09
C 0.38 3.67 0.83
O 0.47 4.61 1.59
C 0.61 -0.87 -0.76
P -0.80 -1.87 -0.07
C -1.22 -2.77 -1.61
C -2.09 -0.57 -0.10
H 2.19 -1.38 1.16
H 2.67 0.27 1.58
H 1.17 -0.41 2.23
H 0.16 1.65 -0.76
H 1.39 2.15 2.03
H -0.13 3.78 -0.14
H 1.41 -1.56 -1.04
H 0.29 -0.35 -1.66
H -2.14 -3.33 -1.47
H -0.43 -3.48 -1.85
H -1.35 -2.09 -2.46
H -1.88 0.19 0.66
H -3.06 -1.01 0.13
H -2.16 -0.08 -1.08